Bond lengths and angles of NC(=O)C(=O)/C=C\[C@@H](O)c1ccc(Cl)cc1, calculated (gas phase, atoms numbered as in the SMILES, hydrogens last):

bond: length (Å)
N1-C2: 1.344
C2=O3: 1.215
C2-C4: 1.537
C4=O5: 1.222
C4-C6: 1.464
C6=C7: 1.343
C7-C8: 1.517
C8-O9: 1.414
C8-C10: 1.507
C10:C11: 1.394
C11:C12: 1.388
C12:C13: 1.389
C13-Cl14: 1.732
C13:C15: 1.387
C15:C16: 1.392
C16:C10: 1.390

angle: value (degrees)
N1-C2-O3: 125.9
N1-C2-C4: 112.8
O3-C2-C4: 121.3
C2-C4-O5: 119.1
C2-C4-C6: 115.8
O5-C4-C6: 125.1
C4-C6-C7: 123.4
C6-C7-C8: 125.6
C7-C8-O9: 110.9
C7-C8-C10: 110.6
O9-C8-C10: 109.3
C8-C10-C11: 119.1
C8-C10-C16: 121.6
C11-C10-C16: 119.2